## Vibrations (calculated, gas phase, harmonic)

### C1CC[C@@]23SCCC[C@@H]2CC[C@@H]3C1, C12H20S

Frequencies (harmonic, cm-1): 114, 129, 171, 176, 207, 243, 273, 309, 325, 354, 406, 420, 444, 469, 496, 559, 571, 603, 618, 702, 782, 806, 834, 852, 857, 871, 897, 913, 931, 955, 959, 996, 1016, 1025, 1055, 1080, 1082, 1087, 1102, 1123, 1139, 1154, 1175, 1191, 1206, 1226, 1237, 1258, 1277, 1287, 1294, 1300, 1310, 1320, 1342, 1350, 1360, 1370, 1377, 1379, 1382, 1389, 1403, 1412, 1469, 1482, 1486, 1490, 1491, 1493, 1496, 1505, 1510, 2968, 2992, 3003, 3014, 3018, 3027, 3032, 3037, 3041, 3055, 3060, 3064, 3065, 3070, 3076, 3082, 3090, 3096, 3103, 3114
Zero-point energy: 791.8 kJ/mol
Entropy at 298.15 K (vibrations below 60 cm^-1 counted as 60): 428.3 J/(mol K)
Rotational constants (GHz): 1.141, 0.668, 0.561

### C1CC[C@]23SCCC[C@H]2NC[C@H]3C1, C11H19NS

Frequencies (harmonic, cm-1): 114, 130, 165, 173, 205, 245, 273, 308, 324, 355, 406, 426, 444, 469, 500, 572, 572, 624, 664, 702, 767, 804, 833, 852, 862, 867, 897, 930, 952, 958, 966, 1000, 1020, 1054, 1065, 1081, 1084, 1105, 1125, 1133, 1158, 1162, 1186, 1202, 1216, 1236, 1244, 1277, 1291, 1297, 1315, 1325, 1332, 1355, 1363, 1368, 1377, 1381, 1384, 1389, 1405, 1419, 1468, 1472, 1485, 1487, 1490, 1494, 1497, 1506, 1519, 2977, 2986, 3005, 3017, 3028, 3030, 3032, 3036, 3042, 3043, 3063, 3073, 3073, 3078, 3082, 3085, 3090, 3103, 3543
Zero-point energy: 762.7 kJ/mol
Entropy at 298.15 K (vibrations below 60 cm^-1 counted as 60): 427.6 J/(mol K)
Rotational constants (GHz): 1.164, 0.668, 0.563

### C1CC[C@]23SCCC[C@H]2NC[C@@H]3C1, C11H19NS

Frequencies (harmonic, cm-1): 87, 108, 158, 172, 203, 240, 281, 319, 340, 343, 389, 421, 434, 443, 504, 578, 612, 644, 700, 727, 776, 810, 813, 832, 862, 886, 900, 921, 942, 954, 965, 1009, 1011, 1040, 1047, 1071, 1084, 1089, 1109, 1138, 1150, 1170, 1180, 1204, 1212, 1236, 1265, 1268, 1290, 1297, 1311, 1324, 1336, 1348, 1361, 1372, 1375, 1382, 1386, 1390, 1393, 1408, 1471, 1475, 1484, 1491, 1494, 1497, 1500, 1509, 1520, 3008, 3018, 3023, 3028, 3029, 3031, 3033, 3036, 3041, 3042, 3070, 3072, 3072, 3077, 3082, 3083, 3093, 3105, 3542
Zero-point energy: 762.9 kJ/mol
Entropy at 298.15 K (vibrations below 60 cm^-1 counted as 60): 431.7 J/(mol K)
Rotational constants (GHz): 1.157, 0.631, 0.573

### C1CC[C@]23SCN[C@H]2CC[C@H]3C1, C10H17NS

Frequencies (harmonic, cm-1): 84, 144, 189, 218, 248, 290, 296, 355, 410, 437, 461, 488, 517, 557, 578, 594, 671, 729, 785, 817, 841, 855, 870, 901, 911, 944, 956, 959, 996, 1014, 1058, 1072, 1081, 1090, 1105, 1116, 1151, 1165, 1169, 1197, 1225, 1230, 1255, 1268, 1277, 1292, 1293, 1315, 1332, 1350, 1360, 1368, 1375, 1379, 1384, 1410, 1476, 1482, 1491, 1493, 1494, 1502, 1506, 1513, 2956, 3008, 3017, 3030, 3031, 3050, 3058, 3072, 3072, 3074, 3074, 3078, 3083, 3100, 3116, 3142, 3506
Zero-point energy: 687.0 kJ/mol
Entropy at 298.15 K (vibrations below 60 cm^-1 counted as 60): 407.2 J/(mol K)
Rotational constants (GHz): 1.363, 0.789, 0.668

### C1CC[C@]23SCN[C@H]2CC[C@@H]3C1, C10H17NS

Frequencies (harmonic, cm-1): 46, 139, 174, 189, 237, 269, 308, 367, 379, 415, 462, 486, 489, 559, 593, 633, 678, 700, 802, 822, 850, 861, 875, 905, 913, 934, 944, 970, 989, 1029, 1050, 1067, 1077, 1089, 1095, 1133, 1152, 1158, 1171, 1196, 1214, 1234, 1270, 1278, 1289, 1304, 1309, 1326, 1332, 1347, 1366, 1369, 1378, 1381, 1390, 1404, 1478, 1484, 1488, 1496, 1498, 1502, 1507, 1516, 3006, 3014, 3023, 3025, 3028, 3042, 3052, 3057, 3067, 3072, 3076, 3077, 3082, 3098, 3115, 3144, 3494
Zero-point energy: 686.9 kJ/mol
Entropy at 298.15 K (vibrations below 60 cm^-1 counted as 60): 413.4 J/(mol K)
Rotational constants (GHz): 1.281, 0.813, 0.629

### C1CC[C@]23SCN[C@H]2OCC[C@H]3NC1, C10H18N2OS

Frequencies (harmonic, cm-1): 77, 107, 136, 164, 198, 216, 252, 274, 302, 333, 361, 392, 409, 450, 497, 515, 530, 568, 585, 610, 667, 691, 756, 787, 794, 830, 874, 899, 915, 941, 960, 974, 990, 1002, 1009, 1065, 1084, 1089, 1108, 1123, 1129, 1146, 1166, 1196, 1204, 1210, 1225, 1242, 1260, 1283, 1295, 1302, 1313, 1334, 1347, 1358, 1376, 1381, 1383, 1393, 1404, 1408, 1413, 1470, 1476, 1478, 1494, 1498, 1501, 1507, 1511, 1514, 2972, 2988, 2997, 3003, 3014, 3027, 3030, 3053, 3060, 3065, 3076, 3083, 3099, 3106, 3114, 3162, 3551, 3551
Zero-point energy: 745.9 kJ/mol
Entropy at 298.15 K (vibrations below 60 cm^-1 counted as 60): 447.7 J/(mol K)
Rotational constants (GHz): 0.981, 0.580, 0.473